Calculated bond dissociation enthalpy by substituent (gas phase, 298.15 K, ±0.019 eV)

| substituent | molecule | product | bond dissociation enthalpy (eV) |
| --- | --- | --- | --- |
| vinyl | C=CCC(O)CCl | [CH2]C=C + O[CH]CCl | 3.106 |
| phenyl | OC(CCl)Cc1ccccc1 | O[CH]CCl + [CH2]c1ccccc1 | 3.238 |
| ethynyl | C#CCC(O)CCl | C#C[CH2] + O[CH]CCl | 3.267 |
| dimethylamino | CN(C)CC(O)CCl | [CH2]N(C)C + O[CH]CCl | 3.419 |
| cyano | N#CCC(O)CCl | [CH2]C#N + O[CH]CCl | 3.420 |
| methylthio | CSCC(O)CCl | [CH2]SC + O[CH]CCl | 3.420 |
| formyl | O=CCC(O)CCl | [CH2]C=O + O[CH]CCl | 3.462 |
| amino | NCC(O)CCl | [CH2]N + O[CH]CCl | 3.481 |
| mercapto | OC(CS)CCl | O[CH]CCl + [CH2]S | 3.484 |
| acetyl | CC(=O)CC(O)CCl | [CH2]C(C)=O + O[CH]CCl | 3.551 |
| carboxy | O=C(O)CC(O)CCl | [CH2]C(=O)O + O[CH]CCl | 3.569 |
| peroxycarboxy | O=C(CC(O)CCl)OO | [CH2]C(=O)OO + O[CH]CCl | 3.579 |
| acetamido | CC(=O)NCC(O)CCl | [CH2]NC(C)=O + O[CH]CCl | 3.592 |
| methoxy | COCC(O)CCl | [CH2]OC + O[CH]CCl | 3.613 |
| cyclopropyl | OC(CCl)CC1CC1 | O[CH]CCl + [CH2]C1CC1 | 3.619 |
| methoxycarbonyl | COC(=O)CC(O)CCl | [CH2]C(=O)OC + O[CH]CCl | 3.627 |
| hydroxy | OCC(O)CCl | [CH2]O + O[CH]CCl | 3.657 |
| chloro | OC(CCl)CCl | O[CH]CCl + [CH2]Cl | 3.665 |
| nitrooxy | O=[N+]([O-])OCC(O)CCl | [CH2]O[N+](=O)[O-] + O[CH]CCl | 3.676 |
| tert-butyl | CC(C)(C)CC(O)CCl | [CH2]C(C)(C)C + O[CH]CCl | 3.681 |
| carbamoyl | NC(=O)CC(O)CCl | [CH2]C(N)=O + O[CH]CCl | 3.696 |
| acetoxy | CC(=O)OCC(O)CCl | [CH2]OC(C)=O + O[CH]CCl | 3.716 |
| nitro | O=[N+]([O-])CC(O)CCl | [CH2][N+](=O)[O-] + O[CH]CCl | 3.717 |
| methyl | CCC(O)CCl | [CH2]C + O[CH]CCl | 3.717 |
| bromo | OC(CCl)CBr | O[CH]CCl + [CH2]Br | 3.722 |
| ethyl | CCCC(O)CCl | [CH2]CC + O[CH]CCl | 3.731 |
| isopropyl | CC(C)CC(O)CCl | [CH2]C(C)C + O[CH]CCl | 3.734 |
| H | CC(O)CCl | [CH3] + O[CH]CCl | 3.762 |
| fluoro | OC(CF)CCl | O[CH]CCl + [CH2]F | 3.777 |
| trifluoromethyl | OC(CCl)CC(F)(F)F | O[CH]CCl + [CH2]C(F)(F)F | 3.786 |
| benzyl | OC(CCl)CCc1ccccc1 | O[CH]CCl + [CH2]Cc1ccccc1 | 3.789 |
| methylsulfonyloxy | CS(=O)(=O)OCC(O)CCl | [CH2]OS(C)(=O)=O + O[CH]CCl | 3.790 |
| hydroxymethyl | OCCC(O)CCl | [CH2]CO + O[CH]CCl | 3.812 |
| aminomethyl | NCCC(O)CCl | [CH2]CN + O[CH]CCl | 3.849 |
| dimethoxyphosphoryl | COP(=O)(CC(O)CCl)OC | [CH2]P(=O)(OC)OC + O[CH]CCl | 3.853 |
| methylsulfonyl | CS(=O)(=O)CC(O)CCl | [CH2]S(C)(=O)=O + O[CH]CCl | 3.892 |
| sulfooxy | O=S(=O)(O)OCC(O)CCl | [CH2]OS(=O)(=O)O + O[CH]CCl | 3.927 |